Computed geometry and vibrations (gas phase, Å, at the energy minimum):

CN(/C=C\C(F)(F)F)CCCl, C6H9ClF3N:

Harmonic vibrations (cm^-1): 26, 49, 75, 85, 124, 148, 236, 238, 271, 302, 335, 402, 458, 488, 547, 606, 629, 690, 768, 780, 799, 813, 897, 973, 1046, 1057, 1093, 1135, 1143, 1159, 1187, 1256, 1284, 1288, 1304, 1326, 1397, 1444, 1473, 1486, 1500, 1505, 1511, 1537, 1704, 3040, 3057, 3090, 3109, 3112, 3156, 3163, 3164, 3232
Zero-point energy: 398.9 kJ/mol
Entropy at 298.15 K (vibrations below 60 cm^-1 counted as 60): 457.2 J/(mol K)
Rotational constants (GHz): 2.497, 0.336, 0.331

20
C6H9ClF3N
H -1.9788 -0.9408 0.8852
H -0.9765 -1.7683 -1.7796
H -1.2751 1.2751 -1.7409
C 1.9527 0.1618 1.9375
Cl -1.8390 -0.7506 -3.7088
H 2.2773 1.9095 0.7247
C 0.5046 1.0880 0.0358
H 0.5017 1.8585 -0.7262
H -2.4179 0.1361 -1.0361
H -0.6649 -0.4072 1.9328
C 1.5711 1.1080 0.8647
C -0.8724 -0.7774 -2.2123
F 1.8792 -1.1306 1.5631
F 3.2183 0.3823 2.3143
H 0.1658 -0.6114 -2.4873
C -0.9099 -0.7397 0.9293
H -0.3681 -1.6646 0.7287
C -1.3638 0.3017 -1.2602
N -0.6104 0.3103 -0.0240
F 1.2063 0.2592 3.0594

CN(CCO)C(=O)CC(C)(C)C, C9H19NO2:

Harmonic vibrations (cm^-1): 36, 48, 62, 96, 132, 163, 192, 198, 233, 259, 289, 301, 309, 320, 362, 381, 398, 431, 456, 469, 510, 558, 613, 688, 758, 811, 878, 909, 920, 943, 955, 958, 967, 1050, 1059, 1068, 1076, 1128, 1138, 1155, 1191, 1228, 1242, 1277, 1286, 1310, 1322, 1348, 1380, 1403, 1405, 1410, 1434, 1448, 1463, 1479, 1486, 1487, 1489, 1494, 1499, 1500, 1512, 1519, 1524, 1528, 1547, 1674, 3007, 3020, 3023, 3033, 3033, 3055, 3058, 3064, 3090, 3096, 3100, 3101, 3102, 3107, 3114, 3126, 3135, 3193, 3706
Zero-point energy: 731.7 kJ/mol
Entropy at 298.15 K (vibrations below 60 cm^-1 counted as 60): 492.0 J/(mol K)
Rotational constants (GHz): 1.488, 0.606, 0.559

31
C9H19NO2
C 0.7511 -2.9953 1.0990
H -0.0510 1.0381 -2.2373
O 1.7647 -2.0173 1.1944
H -0.1957 3.9235 0.1107
H 2.1893 1.0809 -0.1550
C 0.1419 1.8149 -0.2378
H -1.4795 0.7941 -1.2441
H -0.8610 -3.6118 -0.1761
N -0.6287 -1.5627 -0.3875
C 0.1457 -0.6267 -0.9985
C -1.8937 -1.3306 0.2776
H -2.2978 -0.3592 0.0263
H -1.7772 -1.3781 1.3618
H 0.1000 -2.8709 1.9669
C -0.1698 1.4084 1.2016
H 1.9751 -1.7250 0.2976
H -1.6345 3.0534 -0.4291
C 1.6502 1.9947 -0.3940
H 1.9047 2.2740 -1.4170
H 1.9950 2.7862 0.2731
O 1.2889 -0.9059 -1.3649
H 0.2037 2.1680 1.8892
H -1.2449 1.3155 1.3650
H 0.5953 -3.0954 -1.0395
C -0.3915 0.7643 -1.2384
H 0.3083 0.4619 1.4609
C -0.5535 3.1369 -0.5546
H -0.3526 3.4464 -1.5813
C -0.0483 -2.8838 -0.1886
H 1.1742 -4.0041 1.1478
H -2.6087 -2.0946 -0.0283

COC[P@](C)c1ccccc1S(N)(=O)=O, C9H14NO3PS:

Harmonic vibrations (cm^-1): 47, 61, 83, 96, 121, 129, 140, 163, 188, 215, 226, 240, 249, 285, 311, 327, 340, 399, 426, 452, 468, 491, 507, 554, 588, 656, 683, 713, 740, 758, 762, 778, 847, 882, 911, 925, 936, 990, 992, 1016, 1057, 1066, 1112, 1136, 1146, 1154, 1182, 1185, 1206, 1216, 1265, 1286, 1311, 1318, 1351, 1412, 1464, 1468, 1470, 1476, 1487, 1492, 1499, 1517, 1590, 1606, 1627, 2971, 2998, 3012, 3048, 3057, 3137, 3143, 3165, 3186, 3202, 3212, 3219, 3479, 3623
Zero-point energy: 599.6 kJ/mol
Entropy at 298.15 K (vibrations below 60 cm^-1 counted as 60): 532.3 J/(mol K)
Rotational constants (GHz): 0.790, 0.357, 0.275

29
C9H14NO3PS
C -0.3347 0.1965 -0.4922
H -0.4757 -2.3192 1.1020
O -3.1666 0.5628 0.7462
P -0.2169 0.0998 1.3421
S -2.7395 1.5687 -0.1725
N -2.1316 2.7810 0.7329
H -2.0146 -1.4807 1.4623
C 0.6546 -0.3337 -1.3261
C -1.4713 1.0182 -2.4944
C 3.3384 -1.7786 1.4915
C -0.4707 0.4832 -3.2970
H 2.1570 0.5231 1.1230
C -1.3982 0.8785 -1.1130
H -0.5264 0.5916 -4.3705
H -1.4446 2.4432 1.3987
H 1.7342 -0.1689 2.6918
C -0.9533 -1.5383 1.6884
O -3.6420 2.1708 -1.0965
H 1.3708 -0.6157 -3.3246
H 3.5836 -2.7782 1.1451
H -1.8170 3.5634 0.1774
C 0.5901 -0.1905 -2.7093
C 1.5690 -0.2658 1.6107
H 3.5044 -1.7178 2.5708
H 1.4739 -0.8819 -0.8848
H 3.9884 -1.0517 0.9952
O 1.9813 -1.5449 1.1760
H -2.3139 1.5409 -2.9219
H -0.8288 -1.7562 2.7487

CC(=O)C[C@H](Br)Cc1ccc(F)cc1, C11H12BrFO:

Harmonic vibrations (cm^-1): 19, 51, 63, 73, 103, 127, 146, 173, 208, 231, 332, 357, 394, 422, 426, 432, 475, 505, 545, 600, 645, 663, 721, 768, 819, 835, 847, 853, 879, 924, 949, 964, 982, 983, 1036, 1062, 1111, 1130, 1173, 1179, 1197, 1218, 1236, 1248, 1266, 1321, 1334, 1343, 1366, 1394, 1408, 1449, 1455, 1474, 1485, 1488, 1554, 1642, 1659, 1770, 3040, 3046, 3061, 3088, 3111, 3113, 3131, 3165, 3174, 3198, 3214, 3217
Zero-point energy: 538.7 kJ/mol
Entropy at 298.15 K (vibrations below 60 cm^-1 counted as 60): 502.8 J/(mol K)
Rotational constants (GHz): 0.600, 0.360, 0.255

26
C11H12BrFO
C -0.8965 0.9184 -1.3383
H 1.5059 0.1530 -0.0445
H -1.2892 0.0495 -1.8675
H -1.5018 -1.7582 2.4471
C -1.3976 0.3329 2.8684
H 0.6254 0.9931 -2.8505
C 1.9079 -2.4330 -0.6769
H -1.0369 2.8171 0.6300
O 0.4479 -1.6717 -2.3995
C 0.5662 1.0492 -1.7680
H -1.4401 1.7929 -1.6935
C -1.1306 1.8131 1.0184
C -1.2770 1.6237 2.3879
C 1.5127 0.0517 -1.1314
H -1.3029 2.4556 3.0757
Br 1.2472 2.8451 -1.3547
H 2.9693 -2.2051 -0.5852
F -1.5417 0.1424 4.1905
H 1.4879 -2.4227 0.3306
C -1.1004 0.7288 0.1399
H 1.7675 -3.4129 -1.1219
C -1.3858 -0.7679 2.0327
C -1.2387 -0.5568 0.6660
H 2.5379 0.2545 -1.4511
C 1.2080 -1.3857 -1.4995
H -1.2444 -1.4069 -0.0048